Reaction thermochemistry, computed (gas phase, 298.15 K, ±0.7 kcal/mol):

| reaction | reaction enthalpy (kcal/mol) | ΔG (kcal/mol) |
| --- | --- | --- |
| NC(=O)C1OC1O + O → NC(=O)C(O)C(O)O | -29.2 | -17.7 |
| NC(=O)C1OC1O + ClCl → NC(=O)C1OC1(O)Cl + Cl | -29.4 | -28.8 |
| NC(=O)C1OC1c1ccc([N+](=O)[O-])cc1 + ClCl → NC(=O)C1OC1c1ccc([N+](=O)[O-])cc1Cl + Cl | -27.5 | -26.7 |
| NC(=O)C1OC1c1ccc([N+](=O)[O-])cc1 + O[N+](=O)[O-] → NC(=O)C1OC1c1ccc([N+](=O)[O-])c([N+](=O)[O-])c1 + O | -17.5 | -15.8 |
| NC1OC1c1cccs1 + ClCl → NC1OC1c1cc(Cl)cs1 + Cl | -27.5 | -27.1 |
| NC1OC1c1cccs1 + O[N+](=O)[O-] → NC1OC1c1cc([N+](=O)[O-])cs1 + O | -29.1 | -28.0 |